Vibrations of CC(C)N(C(=O)c1cnns1)c1cnncn1, C9H10N6OS, calculated (gas phase, harmonic):

Frequencies (harmonic, cm-1): 38, 40, 47, 63, 69, 106, 127, 191, 209, 238, 247, 261, 274, 307, 374, 378, 423, 451, 454, 529, 546, 595, 627, 643, 667, 732, 751, 784, 801, 819, 888, 893, 924, 927, 943, 963, 975, 986, 1030, 1067, 1124, 1136, 1164, 1167, 1178, 1219, 1262, 1281, 1307, 1324, 1345, 1373, 1378, 1409, 1423, 1436, 1479, 1492, 1502, 1508, 1513, 1521, 1566, 1592, 1724, 3045, 3048, 3105, 3122, 3126, 3137, 3144, 3195, 3208, 3236
Zero-point energy: 124.6 kcal/mol
Entropy at 298.15 K (vibrations below 60 cm^-1 counted as 60): 528.2 J/(mol K)
Rotational constants (GHz): 0.612, 0.383, 0.274